**Proton affinities, calculated (gas phase, 298.15 K, ±0.02 eV)**

[N-]=[N+]=NCC1CO1:

ion formed,atom,proton affinity (eV)
[N-]=[N+]=NCC1C[OH+]1,O,8.347

C=CCC(=O)CCl:

ion formed,atom,proton affinity (eV)
C=CCC(=[OH+])CCl,O,8.455

CC(=O)CC#CCS:

ion formed,atom,proton affinity (eV)
CC(=[OH+])CC#CCS,O,8.803
CC(=O)CC#CC[SH2+],S,8.159

C=Cc1c[nH]c(S)n1:

ion formed,atom,proton affinity (eV)
C=Cc1c[nH]c(S)[nH+]1,N,9.780
C=Cc1c[nH]c([SH2+])n1,S,7.880

OCCC=CCS:

ion formed,atom,proton affinity (eV)
OCCC=CC[SH2+],S,8.828
[OH2+]CCC=CCS,O,8.782

SC1CCN=N1:

ion formed,atom,proton affinity (eV)
[SH2+]C1CCN=N1,S,7.994

Cc1cncn1CCO:

ion formed,atom,proton affinity (eV)
Cc1c[nH+]cn1CCO,N,10.296
Cc1cncn1CC[OH2+],O,8.007

CN(C)CC#N:

ion formed,atom,proton affinity (eV)
C[NH+](C)CC#N,N,9.168
CN(C)CC#[NH+],N,8.226

NC(=O)CSSCF:

ion formed,atom,proton affinity (eV)
NC(=[OH+])CSSCF,O,9.199
NC(=O)CS[SH+]CF,S,8.344

COC(=O)CB(C)C:

ion formed,atom,proton affinity (eV)
COC(=[OH+])CB(C)C,O,8.803